## Computed geometry (gas phase, Å, at the energy minimum)

14
C4H6F2O2
F 1.43 -0.60 1.85
C 0.80 -0.20 -0.38
H 0.87 0.56 -1.16
H -2.23 1.59 -1.77
O -1.41 1.33 -1.36
H -2.68 -0.04 -0.37
H 1.32 -1.10 -0.71
C -0.64 -0.51 -0.11
C -1.65 0.22 -0.58
F 2.82 0.52 0.59
H -0.28 -1.72 1.31
H 1.08 1.26 1.23
C 1.50 0.33 0.84
O -0.93 -1.64 0.61

Structure: O/C=C(/O)CC(F)F